# Enthalpies of isomers of C8H14ClNO3 (computed, isolated molecules, 298.15 K, ±0.01 eV)

isomer	enthalpy above the lowest of these (eV)
CC(C)COC(=O)[C@H]1NOC[C@H]1Cl	0.001
CC(C)COC(=O)[C@H]1NOC[C@@H]1Cl	0.000